Tautomeric equilibria (computed, isolated molecules, 298.15 K, from a machine-learned potential, ±0.9 kcal/mol)

| tautomer A | tautomer B | ΔH (A to B) (kcal/mol) | ΔG (A to B) (kcal/mol) | B at equilibrium (%) |
| --- | --- | --- | --- | --- |
| COC1(C(=O)N=C2C=NC(C(=O)[N+](=O)[O-])C(N=C(C)O)=N2)CCC1 | COC1(C(=O)Nc2cnc(C(=O)[N+](=O)[O-])c(NC(C)=O)n2)CCC1 | -39.4 | -39.9 | >99 |
| COC1(C(=O)N=c2cnc(C(=O)[N+](=O)[O-])c(N=C(C)O)[nH]2)CCC1 | COC1(C(=O)Nc2cnc(C(=O)[N+](=O)[O-])c(NC(C)=O)n2)CCC1 | -25.7 | -26.3 | >99 |
| COC1(C(=O)N=c2cnc(C(=O)[N+](=O)[O-])c(NC(C)=O)[nH]2)CCC1 | COC1(C(=O)Nc2cnc(C(=O)[N+](=O)[O-])c(NC(C)=O)n2)CCC1 | -9.9 | -10.1 | >99 |
| COC1(C(O)=Nc2cnc(C(=O)[N+](=O)[O-])c(NC(C)=O)n2)CCC1 | COC1(C(=O)Nc2cnc(C(=O)[N+](=O)[O-])c(NC(C)=O)n2)CCC1 | -7.3 | -7.8 | >99 |
| COC1(C(=O)Nc2nc(NN)n[nH]2)Cc2nsnc2CO1 | COC1(C(=O)Nc2nnc(NN)[nH]2)Cc2nsnc2CO1 | 7.9 | 7.8 | <1 |
| COC1(C(O)=Nc2nnc(NN)[nH]2)Cc2nsnc2CO1 | COC1(C(=O)Nc2nnc(NN)[nH]2)Cc2nsnc2CO1 | -7.4 | -7.6 | >99 |
| COC1(C(=O)N=c2[nH][nH]c(=NN)[nH]2)Cc2nsnc2CO1 | COC1(C(=O)Nc2nnc(NN)[nH]2)Cc2nsnc2CO1 | -15.1 | -15.1 | >99 |
| COC1(C(O)=Nc2nc(=NN)[nH][nH]2)Cc2nsnc2CO1 | COC1(C(=O)Nc2nnc(NN)[nH]2)Cc2nsnc2CO1 | -19.8 | -20.4 | >99 |
| COC1(C(F)=NO)CC(C(C)=O)=C2NSC=C21 | COC1(C(F)=NO)CC(C(C)=O)c2nscc21 | -17.0 | -16.3 | >99 |
| COC1(C(F)N=O)CC(=C(C)O)c2nscc21 | COC1(C(F)=NO)CC(C(C)=O)c2nscc21 | -21.2 | -21.8 | >99 |
| C=C(O)C1=C2NSC=C2C(OC)(C(F)N=O)C1 | COC1(C(F)=NO)CC(C(C)=O)c2nscc21 | -49.1 | -49.3 | >99 |
| COC1(C(F)=NO)CC(=C(C)O)c2nscc21 | COC1(C(F)=NO)CC(C(C)=O)c2nscc21 | -2.8 | -3.1 | >99 |